Conformers, computed (isolated molecules, atoms numbered as in the SMILES, hydrogens last, from a machine-learned potential, ±0.004 eV)

O=S(=O)(Nc1ccc2ccccc2c1)c1cnccn1

conformer	shape	energy above the lowest (eV)
1	O1-S2-N4-C5 -56°; S2-N4-C5-C6 66°; O1-S2-C15-C16 -14°	0.000
2	O1-S2-N4-C5 -59°; S2-N4-C5-C6 -122°; O1-S2-C15-C16 -17°	0.003
3	O1-S2-N4-C5 -56°; S2-N4-C5-C6 -116°; O1-S2-C15-C16 -14°	0.005

O=S(=O)(Nc1ccc2ccncc2c1)c1ncn[nH]1

conformer	shape	energy above the lowest (eV)
1	O1-S2-N4-C5 -53°; S2-N4-C5-C6 73°; O1-S2-C15-N16 170°	0.000
2	O1-S2-N4-C5 -54°; S2-N4-C5-C6 -110°; O1-S2-C15-N16 170°	0.009
3	O1-S2-N4-C5 160°; S2-N4-C5-C6 -145°; O1-S2-C15-N16 179°	0.099
4	O1-S2-N4-C5 153°; S2-N4-C5-C6 44°; O1-S2-C15-N16 178°	0.100

O=S(=O)(Nc1ccc2ccnnc2c1)C1(F)CCCC1

conformer	shape	energy above the lowest (eV)
1	O1-S2-N4-C5 -179°; S2-N4-C5-C6 -64°; O1-S2-C15-F16 64°	0.000
2	O1-S2-N4-C5 -178°; S2-N4-C5-C6 -59°; O1-S2-C15-F16 63°	0.009
3	O1-S2-N4-C5 -176°; S2-N4-C5-C6 -49°; O1-S2-C15-F16 172°	0.055
4	O1-S2-N4-C5 -14°; S2-N4-C5-C6 -33°; O1-S2-C15-F16 57°	0.068
5	O1-S2-N4-C5 180°; S2-N4-C5-C6 -62°; O1-S2-C15-F16 69°	0.076

O=S(=O)(Nc1ccc2cnncc2c1)[C@]12CNCC[C@H]1CCS2

conformer	shape	energy above the lowest (eV)
1	O1-S2-N4-C5 -177°; S2-N4-C5-C6 53°; O1-S2-C15-C16 177°; S2 on C15 equatorial; S23 on C15 axial; C21 on C20 equatorial	0.000
2	O1-S2-N4-C5 50°; S2-N4-C5-C6 -51°; O1-S2-C15-C16 -168°; S2 on C15 equatorial; S23 on C15 axial; C21 on C20 equatorial	0.043
3	O1-S2-N4-C5 -175°; S2-N4-C5-C6 32°; O1-S2-C15-C16 74°; S2 on C15 equatorial; S23 on C15 axial; C21 on C20 equatorial	0.080
4	O1-S2-N4-C5 -176°; S2-N4-C5-C6 56°; O1-S2-C15-C16 177°; S2 on C15 equatorial; S23 on C15 axial; C21 on C20 equatorial	0.083
5	O1-S2-N4-C5 171°; S2-N4-C5-C6 137°; O1-S2-C15-C16 43°; S2 on C15 axial; S23 on C15 equatorial; C21 on C20 axial; hydrogen bond N17-H···O1 2.23 Å	0.101

O=S(=O)(Nc1ccc2cnncc2c1)[C@]12CNCC[C@@H]1CCS2

conformer	shape	energy above the lowest (eV)
1	O1-S2-N4-C5 -178°; S2-N4-C5-C6 59°; O1-S2-C15-C16 173°; S2 on C15 axial; S23 on C15 equatorial; C21 on C20 equatorial; hydrogen bond N17-H···O3 2.17 Å	0.000
2	O1-S2-N4-C5 -44°; S2-N4-C5-C6 -126°; O1-S2-C15-C16 42°; S2 on C15 axial; S23 on C15 equatorial; C21 on C20 equatorial; hydrogen bond N17-H···O1 2.20 Å	0.006
3	O1-S2-N4-C5 39°; S2-N4-C5-C6 136°; O1-S2-C15-C16 178°; S2 on C15 axial; S23 on C15 equatorial; C21 on C20 equatorial; hydrogen bond N17-H···O3 2.17 Å	0.102
4	O1-S2-N4-C5 -105°; S2-N4-C5-C6 -66°; O1-S2-C15-C16 178°; S2 on C15 axial; S23 on C15 equatorial; C21 on C20 equatorial; hydrogen bond N17-H···O3 2.18 Å	0.107

O=S(=O)(Nc1ccc2ncccc2c1)[C@H]1NC[C@H]2CCS[C@H]2O1

conformer	shape	energy above the lowest (eV)
1	O1-S2-N4-C5 -48°; S2-N4-C5-C6 -128°; O1-S2-C15-N16 -8°	0.000
2	O1-S2-N4-C5 -177°; S2-N4-C5-C6 -62°; O1-S2-C15-N16 -49°	0.028
3	O1-S2-N4-C5 -172°; S2-N4-C5-C6 120°; O1-S2-C15-N16 -56°	0.032
4	O1-S2-N4-C5 -55°; S2-N4-C5-C6 55°; O1-S2-C15-N16 23°; hydrogen bond N16-H···O1 2.27 Å	0.047
5	O1-S2-N4-C5 178°; S2-N4-C5-C6 165°; O1-S2-C15-N16 47°	0.053